# Conformers, calculated (gas phase, atoms numbered as in the SMILES, hydrogens last, from a machine-learned potential, ±0.004 eV)

## CC(=O)[C@@]1(NN)CC[C@H]2CCCCN[C@H]2N1

{"conformer": "1", "shape": "C1-C2-C4-N5 44°; C2-C4-N5-N6 62°; C4-N5-N6-H21 84°; C2 on C4 axial; N5 on C4 equatorial; C10 on C9 equatorial; N14 on C15 axial", "relative_energy_ev": 0.000}
{"conformer": "2", "shape": "C1-C2-C4-N5 160°; C2-C4-N5-N6 -62°; C4-N5-N6-H21 87°", "relative_energy_ev": 0.096}
{"conformer": "3", "shape": "C1-C2-C4-N5 -75°; C2-C4-N5-N6 84°; C4-N5-N6-H21 -152°; hydrogen bond N14-H···O3 2.24 Å", "relative_energy_ev": 0.130}
{"conformer": "4", "shape": "C1-C2-C4-N5 -38°; C2-C4-N5-N6 -59°; C4-N5-N6-H21 -84°; C2 on C4 equatorial; N5 on C4 axial; C10 on C9 axial; N14 on C15 equatorial", "relative_energy_ev": 0.161}

## OC[C@@H]1CC[C@@]2([C@@H](O)c3nccnc3B(O)O)CCCNCC[C@@H]12

{"conformer": "1", "shape": "H25-O1-C2-C3 54°; O1-C2-C3-C4 51°; C5-C6-C7-O8 -53°; C6-C7-O8-H34 95°; C6-C7-C9-N10 -87°; hydrogen bond O1-H···O8 2.29 Å; hydrogen bond O8-H···N10 2.06 Å; hydrogen bond O16-H···N13 2.15 Å", "relative_energy_ev": 0.000}
{"conformer": "2", "shape": "H25-O1-C2-C3 61°; O1-C2-C3-C4 -63°; C5-C6-C7-O8 -65°; C6-C7-O8-H34 67°; C6-C7-C9-N10 86°; hydrogen bond O8-H···O16 1.80 Å; hydrogen bond O17-H···N13 2.04 Å", "relative_energy_ev": 0.239}
{"conformer": "3", "shape": "H25-O1-C2-C3 68°; O1-C2-C3-C4 61°; C5-C6-C7-O8 63°; C6-C7-O8-H34 -141°; C6-C7-C9-N10 79°; hydrogen bond O1-H···N10 2.14 Å", "relative_energy_ev": 0.376}
{"conformer": "4", "shape": "H25-O1-C2-C3 77°; O1-C2-C3-C4 -176°; C5-C6-C7-O8 -173°; C6-C7-O8-H34 33°; C6-C7-C9-N10 76°", "relative_energy_ev": 0.455}

## OC[C@@H]1CC[C@]2([C@@H](O)c3nccnc3B(O)O)CCCNCC[C@H]12

{"conformer": "1", "shape": "H25-O1-C2-C3 177°; O1-C2-C3-C4 -68°; C5-C6-C7-O8 158°; C6-C7-O8-H34 -177°; C6-C7-C9-N10 -79°; hydrogen bond O16-H···N13 2.12 Å", "relative_energy_ev": 0.000}
{"conformer": "2", "shape": "H25-O1-C2-C3 -177°; O1-C2-C3-C4 52°; C5-C6-C7-O8 65°; C6-C7-O8-H34 -150°; C6-C7-C9-N10 -24°; hydrogen bond O8-H···O17 2.08 Å; hydrogen bond O16-H···N13 2.18 Å", "relative_energy_ev": 0.065}
{"conformer": "3", "shape": "H25-O1-C2-C3 -177°; O1-C2-C3-C4 -157°; C5-C6-C7-O8 170°; C6-C7-O8-H34 -145°; C6-C7-C9-N10 -13°; hydrogen bond O8-H···O16 1.95 Å; hydrogen bond O17-H···N13 2.13 Å", "relative_energy_ev": 0.102}
{"conformer": "4", "shape": "H25-O1-C2-C3 -176°; O1-C2-C3-C4 45°; C5-C6-C7-O8 -60°; C6-C7-O8-H34 66°; C6-C7-C9-N10 -15°; hydrogen bond O16-H···N13 2.20 Å; hydrogen bond O17-H···O8 1.81 Å", "relative_energy_ev": 0.205}
{"conformer": "5", "shape": "H25-O1-C2-C3 -174°; O1-C2-C3-C4 -61°; C5-C6-C7-O8 -67°; C6-C7-O8-H34 27°; C6-C7-C9-N10 74°", "relative_energy_ev": 0.301}

## COCSCOC

{"conformer": "1", "shape": "C1-O2-C3-S4 -72°; O2-C3-S4-C5 -70°; C3-S4-C5-O6 -70°; S4-C5-O6-C7 -72°", "relative_energy_ev": 0.000}
{"conformer": "2", "shape": "C1-O2-C3-S4 -65°; O2-C3-S4-C5 -54°; C3-S4-C5-O6 87°; S4-C5-O6-C7 71°", "relative_energy_ev": 0.079}
{"conformer": "3", "shape": "C1-O2-C3-S4 -174°; O2-C3-S4-C5 70°; C3-S4-C5-O6 67°; S4-C5-O6-C7 72°", "relative_energy_ev": 0.086}
{"conformer": "4", "shape": "C1-O2-C3-S4 -174°; O2-C3-S4-C5 89°; C3-S4-C5-O6 -55°; S4-C5-O6-C7 -64°", "relative_energy_ev": 0.140}
{"conformer": "5", "shape": "C1-O2-C3-S4 176°; O2-C3-S4-C5 -68°; C3-S4-C5-O6 -68°; S4-C5-O6-C7 176°", "relative_energy_ev": 0.178}

17
COCSCOC conformer 1, 0.000 eV
C 0.067 2.924 -0.741
O 0.409 2.011 0.284
C 1.032 0.860 -0.204
S -0.072 -0.274 -1.094
C -1.023 -0.823 0.352
O -0.309 -1.632 1.240
C -0.068 -2.928 0.727
H -0.387 3.784 -0.260
H 0.960 3.242 -1.287
H -0.641 2.480 -1.443
H 1.434 0.328 0.654
H 1.838 1.103 -0.903
H -1.331 0.061 0.903
H -1.902 -1.340 -0.045
H -1.011 -3.438 0.511
H 0.531 -2.883 -0.185
H 0.472 -3.476 1.492

17
COCSCOC conformer 2, 0.079 eV
C 1.960 0.864 -0.323
O 1.183 0.454 -1.431
C 0.007 1.181 -1.593
S -1.220 1.002 -0.259
C -1.355 -0.808 -0.252
O -0.419 -1.462 0.554
C -0.670 -1.280 1.932
H 2.873 0.279 -0.352
H 2.203 1.929 -0.392
H 1.434 0.676 0.614
H -0.440 0.832 -2.520
H 0.194 2.258 -1.656
H -2.375 -1.038 0.069
H -1.199 -1.161 -1.269
H -0.598 -0.226 2.210
H -1.664 -1.651 2.200
H 0.084 -1.849 2.468

17
COCSCOC conformer 3, 0.086 eV
C 1.299 -0.468 2.652
O 0.368 0.337 1.957
C -0.486 -0.454 1.167
S -1.547 0.585 0.169
C -0.267 1.214 -0.953
O 0.288 0.252 -1.802
C -0.598 -0.149 -2.829
H 1.944 0.202 3.213
H 0.794 -1.148 3.345
H 1.904 -1.058 1.958
H -1.143 -1.072 1.786
H 0.097 -1.102 0.506
H -0.742 2.022 -1.517
H 0.542 1.610 -0.348
H -1.497 -0.609 -2.416
H -0.886 0.709 -3.444
H -0.067 -0.870 -3.443

17
COCSCOC conformer 4, 0.140 eV
C -1.765 1.848 -0.211
O -1.202 0.602 -0.561
C -1.363 -0.327 0.484
S -0.491 -1.845 0.112
C 1.128 -1.417 0.822
O 1.701 -0.238 0.352
C 2.017 -0.272 -1.028
H -2.831 1.753 0.018
H -1.255 2.279 0.656
H -1.641 2.507 -1.065
H -2.420 -0.577 0.615
H -0.975 0.079 1.425
H 1.758 -2.289 0.615
H 1.016 -1.294 1.896
H 2.557 0.644 -1.244
H 1.112 -0.319 -1.633
H 2.653 -1.133 -1.256